Calculated bond lengths and angles (isolated molecules, atoms numbered as in the SMILES, hydrogens last):

**COC(=O)c1ccc(O)c(CC(=O)c2ccncn2)c1C**

bond     length (Å)
C1-O2    1.429
O2-C3    1.349
C3=O4    1.208
C3-C5    1.485
C5:C6    1.398
C6:C7    1.378
C7:C8    1.391
C8-O9    1.355
C8:C10   1.405
C10-C11  1.518
C11-C12  1.513
C12=O13  1.211
C12-C14  1.510
C14:C15  1.388
C15:C16  1.386
C16:N17  1.336
N17:C18  1.329
C18:N19  1.335
C10:C20  1.408
C20-C21  1.507
C20:C5   1.407
N19:C14  1.335
C1-H22   1.084
C1-H23   1.087
C1-H24   1.087
C6-H25   1.079
C7-H26   1.080
O9-H27   0.978
C11-H28  1.090
C11-H29  1.087
C15-H30  1.079
C16-H31  1.082
C18-H32  1.081
C21-H33  1.090
C21-H34  1.084
C21-H35  1.086

angle       value (degrees)
C1-O2-C3    114.2
O2-C3-O4    122.0
O2-C3-C5    111.8
O4-C3-C5    126.2
C3-C5-C6    118.3
C3-C5-C20   121.4
C6-C5-C20   120.3
C5-C6-C7    120.9
C6-C7-C8    119.6
C7-C8-O9    117.0
C7-C8-C10   120.7
O9-C8-C10   122.4
C8-C10-C11  119.2
C8-C10-C20  119.8

**O=CCCCC1CC1**

bond    length (Å)
O1=C2   1.207
C2-C3   1.503
C3-C4   1.519
C4-C5   1.524
C5-C6   1.504
C6-C7   1.502
C7-C8   1.506
C8-C6   1.500
C2-H9   1.106
C3-H10  1.095
C3-H11  1.095
C4-H12  1.092
C4-H13  1.091
C5-H14  1.092
C5-H15  1.095
C6-H16  1.083
C7-H17  1.081
C7-H18  1.079
C8-H19  1.079
C8-H20  1.080

angle     value (degrees)
O1-C2-C3  124.7
C2-C3-C4  114.4
C3-C4-C5  112.7
C4-C5-C6  112.4
C5-C6-C7  118.7
C5-C6-C8  119.5
C7-C6-C8  60.2
C6-C7-C8  59.8
C7-C8-C6  59.9